Computed geometry (isolated molecules, Å, at the energy minimum)

34
C15H18O
C 0.532 -2.122 0.593
H -0.847 -3.230 4.031
C 0.573 -3.463 0.972
C -2.091 1.050 -1.781
C 0.082 -3.876 2.202
C 1.894 0.849 0.050
H -0.228 2.564 0.691
H 1.984 3.058 -2.638
H -2.266 1.296 0.324
H 2.431 0.521 -2.020
H -2.862 -0.659 -2.748
C 0.370 2.763 -1.343
C 2.417 1.341 -1.296
H 2.379 -0.084 0.336
H -2.266 2.803 -0.586
H 0.924 -1.831 -0.369
C 1.577 2.466 -1.828
O -0.130 0.149 1.208
C -0.015 -1.182 1.465
H -0.178 3.602 -1.759
H 0.121 -4.917 2.486
C -2.685 -0.143 -1.815
H -3.010 -0.631 -0.905
H 0.123 -0.008 -0.838
C -0.460 -2.928 3.068
H -1.768 1.505 -2.712
C -0.507 -1.592 2.706
H 3.452 1.671 -1.196
H 1.000 -4.186 0.291
C -0.311 1.996 -0.242
H -0.922 -0.844 3.367
C -1.812 1.810 -0.523
H 2.112 1.584 0.827
C 0.388 0.666 -0.016

Structure: C=CC[C@@H]1C=CCC[C@H]1Oc1ccccc1

26
C9H16Si
H -0.584 1.604 -0.198
H 1.094 -1.917 1.669
H -1.065 -2.951 1.708
C 1.846 0.128 0.115
H 2.861 2.983 -1.620
H -1.933 0.739 1.697
C 2.226 1.533 -0.229
C 2.584 1.954 -1.440
H -0.568 -1.674 -1.793
H -2.115 0.078 -2.334
C 0.232 -1.360 1.318
H 2.598 -0.289 0.793
H 0.233 0.396 -2.681
H -3.018 -1.404 1.644
Si -0.771 -0.210 -1.785
C 0.484 0.037 0.815
H 2.612 1.276 -2.283
C -0.974 -1.933 1.352
H 1.859 -0.496 -0.783
H 0.542 0.699 1.691
H -2.585 -1.693 -0.020
H 2.205 2.245 0.592
C -0.691 0.525 -0.047
C -1.998 0.260 0.715
H -2.847 0.705 0.195
C -2.227 -1.236 0.910

Structure: C=CC[C@@H]1C=CCC[C@@H]1[SiH3]

26
C9H16Si
H 3.318 0.239 -1.149
Si -2.284 1.050 -0.069
H -1.718 -1.982 2.485
C 2.262 0.387 -0.962
H -3.030 0.026 0.691
C 0.087 -1.870 1.406
C -0.435 0.733 -0.100
H 2.306 2.493 -1.280
H 1.170 -1.828 1.478
C 0.288 1.904 -0.781
H -2.542 2.368 0.548
H -0.170 -1.980 3.496
H 2.096 2.028 0.392
H -0.176 -2.714 -0.527
C -0.492 -1.825 0.027
C -0.049 -0.590 -0.780
C 1.432 -0.654 -1.050
H -0.097 0.687 0.942
H -1.581 -1.862 0.091
H -0.046 2.858 -0.369
H 0.034 1.909 -1.845
C -0.637 -1.947 2.522
H -2.802 1.067 -1.456
H -0.564 -0.650 -1.748
H 1.830 -1.625 -1.328
C 1.800 1.775 -0.631

Structure: C=CC[C@@H]1C=CCC[C@H]1[SiH3]

34
C16H17N
H -0.580 2.325 -1.579
C 1.795 2.341 -0.298
C -2.002 1.758 -0.135
H -2.593 -1.278 -0.425
H -1.636 0.362 -2.807
H 0.087 3.276 0.558
C 0.421 2.270 0.291
H -2.249 2.648 0.434
H 0.592 0.384 -1.885
C 1.665 -3.549 2.668
C 0.103 -1.764 2.046
C 1.315 -1.537 -0.437
H -1.190 -0.196 1.396
H 1.904 2.943 -1.195
C -2.935 0.822 -0.325
C 0.239 -0.700 -0.130
N 2.061 -4.324 3.433
H -3.544 -0.647 -1.743
C 2.860 1.710 0.194
H 2.785 1.093 1.081
C -0.360 -0.832 1.126
H 2.622 -3.113 0.218
C -1.429 -0.308 -1.969
C -0.604 1.682 -0.689
C 1.786 -2.475 0.468
H 1.798 -1.442 -1.401
H 3.831 1.794 -0.273
H -3.917 0.955 0.113
H 0.446 1.686 1.212
C 1.179 -2.590 1.720
H -1.160 -1.279 -2.387
C -0.240 0.271 -1.186
C -2.683 -0.430 -1.110
H -0.364 -1.854 3.016

Structure: C=CC[C@@H]1C=CCC[C@@H]1c1ccc(C#N)cc1

34
C16H17N
C -1.541 1.871 2.201
N -3.504 4.777 2.281
C -0.682 0.896 1.711
H 0.860 -2.452 -2.653
H -1.848 -0.948 -0.587
C 0.772 -0.086 -0.099
H -1.667 3.879 -0.530
C 1.224 -1.711 -1.949
H 2.052 1.142 -1.320
C 3.132 -0.632 -0.760
C -0.826 -2.690 0.078
H -1.268 -3.578 1.939
C -2.786 3.959 1.885
C 2.532 -1.643 -1.693
H -1.936 1.803 3.204
H 4.042 -0.221 -1.202
C -1.073 -1.627 -0.946
H -2.249 -2.071 1.503
C -1.388 3.041 0.093
H -0.141 2.146 -1.387
H 3.442 -1.127 0.165
H 3.204 -2.339 -2.180
H -0.120 -0.078 -2.051
H -0.411 0.058 2.338
C 0.188 -0.825 -1.311
H -0.057 -3.420 -0.156
C -0.166 0.974 0.417
H 2.515 1.102 0.375
H 0.911 -0.822 0.699
C -1.479 -2.784 1.236
C -1.897 2.947 1.390
C -0.531 2.061 -0.382
H -1.451 -2.089 -1.863
C 2.148 0.488 -0.448

Structure: C=CC[C@@H]1C=CCC[C@H]1c1ccc(C#N)cc1

30
C13H16O
C -0.277 -1.450 2.122
H -0.797 1.595 1.294
C -0.838 1.757 0.216
C 0.436 -1.438 3.366
H 1.454 -2.203 -0.841
C 1.589 -0.771 3.127
C 0.714 0.472 -2.869
H -0.733 2.832 0.045
H 2.372 -0.704 -0.859
H 2.433 -0.512 3.739
C 0.356 1.055 -0.453
H -1.240 -1.884 1.919
C -2.163 1.300 -0.309
C 0.338 -0.461 -0.216
C 0.412 1.365 -1.924
H 0.131 -1.866 4.304
H 1.934 -1.247 -3.175
C 1.079 -0.951 -2.564
O 1.649 -0.367 1.828
C 1.397 -1.142 -1.087
H -0.646 -0.840 -0.510
H 1.261 1.455 0.017
C 0.499 -0.791 1.224
H 0.181 2.385 -2.214
H -2.986 0.620 1.507
C -3.122 0.759 0.442
H -4.064 0.447 0.014
H 0.255 -1.610 -2.859
H -2.330 1.416 -1.375
H 0.706 0.778 -3.908

Structure: C=CC[C@@H]1C=CCC[C@H]1c1ccco1